## Conformers (calculated, isolated molecules, atoms numbered as in the SMILES, hydrogens last, ±0.1 kcal/mol)

### C[C@@]1(OCN)CC[C@H](Br)OC1

| conformer | shape | ΔE (kcal/mol) |
| --- | --- | --- |
| 1 | C1-C2-O3-C4 -76°; C2-O3-C4-N5 -100°; O3-C4-N5-H17 -64°; C1 on C2 equatorial; O3 on C2 axial; Br9 on C8 equatorial; hydrogen bond N5-H···O10 2.29 Å | 0.00 |
| 2 | C1-C2-O3-C4 -77°; C2-O3-C4-N5 170°; O3-C4-N5-H17 -57°; C1 on C2 equatorial; O3 on C2 axial; Br9 on C8 equatorial | 0.51 |
| 3 | C1-C2-O3-C4 -61°; C2-O3-C4-N5 -170°; O3-C4-N5-H17 -60° | 0.81 |
| 4 | C1-C2-O3-C4 56°; C2-O3-C4-N5 173°; O3-C4-N5-H17 59°; C1 on C2 equatorial; O3 on C2 axial; Br9 on C8 equatorial | 1.68 |
| 5 | C1-C2-O3-C4 -93°; C2-O3-C4-N5 65°; O3-C4-N5-H17 75°; C1 on C2 equatorial; O3 on C2 axial; Br9 on C8 equatorial | 2.07 |

### CS(=O)(=O)[C@@H]1COCC[C@@]1(N)NC(=O)c1ncn[nH]1

| conformer | shape | ΔE (kcal/mol) |
| --- | --- | --- |
| 1 | C1-S2-C5-C6 -57°; C9-C10-N11-H30 -173°; C9-C10-N12-C13 -66°; C10-N12-C13-O14 5°; N12-C13-C15-N16 -1°; S2 on C5 equatorial; N11 on C10 axial; N12 on C10 equatorial; hydrogen bond N11-H···O3 2.24 Å; hydrogen bond N12-H···O4 2.07 Å | 0.00 |
| 2 | C1-S2-C5-C6 -161°; C9-C10-N11-H30 -45°; C9-C10-N12-C13 60°; C10-N12-C13-O14 8°; N12-C13-C15-N16 0°; hydrogen bond N11-H···O4 2.09 Å | 3.40 |
| 3 | C1-S2-C5-C6 50°; C9-C10-N11-H30 176°; C9-C10-N12-C13 63°; C10-N12-C13-O14 -2°; N12-C13-C15-N16 1°; hydrogen bond N11-H···O4 2.11 Å | 4.34 |

### CS(=O)(=O)[C@@H]1COCC[C@]1(N)NC(=O)c1ncn[nH]1

| conformer | shape | ΔE (kcal/mol) |
| --- | --- | --- |
| 1 | C1-S2-C5-C6 -71°; C9-C10-N11-H30 -62°; C9-C10-N12-C13 66°; C10-N12-C13-O14 -4°; N12-C13-C15-N16 2°; S2 on C5 equatorial; N11 on C10 equatorial; N12 on C10 axial; hydrogen bond N11-H···O4 2.13 Å; hydrogen bond N12-H···O3 2.20 Å | 0.00 |
| 2 | C1-S2-C5-C6 -141°; C9-C10-N11-H30 -165°; C9-C10-N12-C13 63°; C10-N12-C13-O14 -9°; N12-C13-C15-N16 0°; S2 on C5 equatorial; N11 on C10 equatorial; N12 on C10 axial; hydrogen bond N12-H···O3 2.21 Å | 1.19 |
| 3 | C1-S2-C5-C6 -149°; C9-C10-N11-H30 -53°; C9-C10-N12-C13 168°; C10-N12-C13-O14 3°; N12-C13-C15-N16 -1°; S2 on C5 axial; N11 on C10 axial; N12 on C10 equatorial; hydrogen bond N11-H···O14 2.18 Å | 1.67 |
| 4 | C1-S2-C5-C6 -66°; C9-C10-N11-H30 163°; C9-C10-N12-C13 51°; C10-N12-C13-O14 -9°; N12-C13-C15-N16 1°; S2 on C5 equatorial; N11 on C10 equatorial; N12 on C10 axial; hydrogen bond N11-H···O4 2.14 Å; hydrogen bond N12-H···O3 2.12 Å | 4.71 |
| 5 | C1-S2-C5-C6 -69°; C9-C10-N11-H30 177°; C9-C10-N12-C13 67°; C10-N12-C13-O14 3°; N12-C13-C15-N16 5°; hydrogen bond N11-H···O3 2.22 Å; hydrogen bond N11-H···O14 2.24 Å; hydrogen bond N12-H···O4 2.22 Å | 5.49 |

### CO[C@@]1(F)O[C@@H](O)O[C@@H]1N

| conformer | shape | ΔE (kcal/mol) |
| --- | --- | --- |
| 1 | C1-O2-C3-F4 -62°; O5-C6-O7-H15 63°; O8-C9-N10-H17 -58° | 0.00 |
| 2 | C1-O2-C3-F4 -64°; O5-C6-O7-H15 -177°; O8-C9-N10-H17 -56° | 0.86 |
| 3 | C1-O2-C3-F4 60°; O5-C6-O7-H15 61°; O8-C9-N10-H17 -60° | 1.60 |
| 4 | C1-O2-C3-F4 59°; O5-C6-O7-H15 -43°; O8-C9-N10-H17 64° | 1.88 |
| 5 | C1-O2-C3-F4 -167°; O5-C6-O7-H15 66°; O8-C9-N10-H17 62° | 3.28 |

### CO[C@@]1(F)O[C@@H](O)O[C@H]1N

| conformer | shape | ΔE (kcal/mol) |
| --- | --- | --- |
| 1 | C1-O2-C3-F4 -67°; O5-C6-O7-H15 68°; O8-C9-N10-H17 159°; hydrogen bond O7-H···N10 2.19 Å | 0.00 |
| 2 | C1-O2-C3-F4 -64°; O5-C6-O7-H15 66°; O8-C9-N10-H17 -63° | 1.56 |
| 3 | C1-O2-C3-F4 55°; O5-C6-O7-H15 63°; O8-C9-N10-H17 -56° | 3.29 |
| 4 | C1-O2-C3-F4 -63°; O5-C6-O7-H15 69°; O8-C9-N10-H17 78° | 3.37 |

### CO[C@@]1(F)O[C@H](O)O[C@@H]1N

| conformer | shape | ΔE (kcal/mol) |
| --- | --- | --- |
| 1 | C1-O2-C3-F4 -63°; O5-C6-O7-H15 -65°; O8-C9-N10-H17 67° | 0.00 |
| 2 | C1-O2-C3-F4 -67°; O5-C6-O7-H15 -69°; O8-C9-N10-H17 77°; hydrogen bond O7-H···N10 2.17 Å | 0.50 |
| 3 | C1-O2-C3-F4 -64°; O5-C6-O7-H15 -69°; O8-C9-N10-H17 156° | 1.59 |
| 4 | C1-O2-C3-F4 57°; O5-C6-O7-H15 -63°; O8-C9-N10-H17 65° | 1.64 |
| 5 | C1-O2-C3-F4 -172°; O5-C6-O7-H15 -70°; O8-C9-N10-H17 -162°; hydrogen bond O7-H···N10 2.14 Å | 3.04 |